Acidities, computed (gas phase, 298.15 K, ±0.5 kcal/mol):

CN(C)C=COCCO

ion formed,atom,deprotonation enthalpy (kcal/mol)
CN(C)C=COCC[O-],O,372.3

COC=CCC(C)=O

ion formed,atom,deprotonation enthalpy (kcal/mol)
COC=C[CH-]C(C)=O,C,356.3
[CH2-]C(=O)CC=COC,C,365.2

COC=CNC(C)=O

ion formed,atom,deprotonation enthalpy (kcal/mol)
COC=C[N-]C(C)=O,N,354.7
[CH2-]C(=O)NC=COC,C,371.0

COC=COCC(N)=O

ion formed,atom,deprotonation enthalpy (kcal/mol)
COC=COCC([NH-])=O,N,356.5
COC=CO[CH-]C(N)=O,C,374.2